# Reaction thermochemistry (calculated, gas phase, 298.15 K, ±2 kJ/mol)

reaction,type,ΔH (kJ/mol),ΔG (kJ/mol)
COCCCCCCO -> C=CCCCCOC + O,loss of water,35,-17
COCCCCCF + C -> CCCCCF + COC,exchange of groups with methane,23,17
COCCCCF + C -> CCCCF + COC,exchange of groups with methane,26,19
COCCCCOC + ClCl -> COCCCC(Cl)OC + Cl,chlorination of a saturated carbon,-147,-146